## Tautomeric equilibria (calculated, gas phase, 298.15 K, ±3 kJ/mol)

tautomer A: tautomer B | ΔH (A to B) (kJ/mol) | ΔG (A to B) (kJ/mol)
N=C(O)c1cnccc1Cc1ccccc1: NC(=O)c1cnccc1Cc1ccccc1 | -55 | -54